Computed tautomers (gas phase, 298.15 K, from a machine-learned potential, ±2 kJ/mol):

tautomer A: tautomer B | ΔH (A to B) (kJ/mol) | ΔG (A to B) (kJ/mol) | B at equilibrium (%)
- CN(C)c1ccc(C(N)=O)cc1: CN(C)c1ccc(C(=N)O)cc1 | 47.1 | 48.0 | <1